## Bond dissociation enthalpies, calculated (gas phase, 298.15 K, some bonds left out, machine-learned potential, ±0.5 kcal/mol)

### NCCNC(=O)C(N)c1ccccc1

bond	radicals formed	bond dissociation enthalpy (kcal/mol)
C-C	NCCN[C]=O + N[CH]c1ccccc1	69.9
C-N	NCCNC(=O)[CH]c1ccccc1 + [NH2]	72.6
C-C	[CH2]N + [CH2]NC(=O)C(N)c1ccccc1	77.0
C-H	NCCNC(=O)[C](N)c1ccccc1 + [H]	78.7
C-C	N[CH]C(=O)NCCN + [c]1ccccc1	86.0
C-N	[NH2] + [CH2]CNC(=O)C(N)c1ccccc1	87.4
C-H	N[CH]CNC(=O)C(N)c1ccccc1 + [H]	92.1
C-H	NC[CH]NC(=O)C(N)c1ccccc1 + [H]	92.2
C-N	[CH2]CN + [NH]C(=O)C(N)c1ccccc1	99.3
C-N	[NH]CCN + NC([C]=O)c1ccccc1	99.5
N-H	[NH]CCNC(=O)C(N)c1ccccc1 + [H]	99.7
N-H	[NH]C(C(=O)NCCN)c1ccccc1 + [H]	101.2
N-H	NCC[N]C(=O)C(N)c1ccccc1 + [H]	109.4
C-H	NCCNC(=O)C(N)c1cc[c]cc1 + [H]	112.5
C-H	NCCNC(=O)C(N)c1c[c]ccc1 + [H]	112.6
C-H	NCCNC(=O)C(N)c1[c]cccc1 + [H]	113.0

### NCNC(=O)C(N)Br

bond	radicals formed	bond dissociation enthalpy (kcal/mol)
C-Br	N[CH]C(=O)NCN + [Br]	58.8
C-N	[NH2] + [CH2]NC(=O)C(N)Br	81.9
C-C	NCN[C]=O + N[CH]Br	83.5
C-N	NCNC(=O)[CH]Br + [NH2]	83.8
C-H	NCNC(=O)[C](N)Br + [H]	84.8
C-H	N[CH]NC(=O)C(N)Br + [H]	92.0
C-N	[CH2]N + [NH]C(=O)C(N)Br	92.2
C-N	[NH]CN + NC(Br)[C]=O	99.1
N-H	[NH]CNC(=O)C(N)Br + [H]	100.7
N-H	[NH]C(Br)C(=O)NCN + [H]	102.5
N-H	NC[N]C(=O)C(N)Br + [H]	106.6

### NCNC(=O)C(N)C(=O)O

bond	radicals formed	bond dissociation enthalpy (kcal/mol)
C-C	NCN[C]=O + N[CH]C(=O)O	72.5
C-H	NCNC(=O)[C](N)C(=O)O + [H]	79.1
C-N	[NH2] + [CH2]NC(=O)C(N)C(=O)O	82.8
C-C	N[CH]C(=O)NCN + O=[C]O	82.8
C-N	NCNC(=O)[CH]C(=O)O + [NH2]	83.1
C-H	N[CH]NC(=O)C(N)C(=O)O + [H]	90.4
C-N	[CH2]N + [NH]C(=O)C(N)C(=O)O	95.8
N-H	[NH]C(C(=O)O)C(=O)NCN + [H]	101.4
N-H	[NH]CNC(=O)C(N)C(=O)O + [H]	103.5
C-N	[NH]CN + NC([C]=O)C(=O)O	104.4
N-H	NC[N]C(=O)C(N)C(=O)O + [H]	112.4
C-O	NCNC(=O)C(N)[C]=O + [OH]	114.4

### NCNC(=O)C(N)C(F)(F)F

bond	radicals formed	bond dissociation enthalpy (kcal/mol)
C-C	NCN[C]=O + N[CH]C(F)(F)F	78.4
C-N	[NH2] + [CH2]NC(=O)C(N)C(F)(F)F	82.6
C-C	N[CH]C(=O)NCN + F[C](F)F	84.0
C-H	NCNC(=O)[C](N)C(F)(F)F + [H]	84.7
C-N	NCNC(=O)[CH]C(F)(F)F + [NH2]	87.4
C-H	N[CH]NC(=O)C(N)C(F)(F)F + [H]	93.3
C-N	[CH2]N + [NH]C(=O)C(N)C(F)(F)F	94.8
C-N	[NH]CN + NC([C]=O)C(F)(F)F	99.6
N-H	[NH]CNC(=O)C(N)C(F)(F)F + [H]	102.2
N-H	[NH]C(C(=O)NCN)C(F)(F)F + [H]	102.6
N-H	NC[N]C(=O)C(N)C(F)(F)F + [H]	109.9
C-F	NCNC(=O)C(N)[C](F)F + [F]	125.8